## Conformers (computed, isolated molecules, atoms numbered as in the SMILES, hydrogens last, ±0.4 kJ/mol)

### CC(C)(C)[C@@H]1CC[C@H](C#N)[C@H](C=O)C1

{"conformer": "1", "shape": "C1-C2-C5-C6 -175°; C8-C11-C12-O13 11°; C2 on C5 equatorial; C9 on C8 axial; C12 on C11 equatorial", "relative_energy_kj_per_mol": 0.00}
{"conformer": "2", "shape": "C1-C2-C5-C6 174°; C8-C11-C12-O13 -133°", "relative_energy_kj_per_mol": 21.68}
{"conformer": "3", "shape": "C1-C2-C5-C6 73°; C8-C11-C12-O13 -117°", "relative_energy_kj_per_mol": 24.97}
{"conformer": "4", "shape": "C1-C2-C5-C6 -68°; C8-C11-C12-O13 5°", "relative_energy_kj_per_mol": 25.54}
{"conformer": "5", "shape": "C1-C2-C5-C6 54°; C8-C11-C12-O13 -139°", "relative_energy_kj_per_mol": 27.55}

### COCNS(=O)(=O)CCc1ccccc1

{"conformer": "1", "shape": "C1-O2-C3-N4 68°; O2-C3-N4-S5 -125°; C3-N4-S5-O6 41°; N4-S5-C8-C9 -75°; S5-C8-C9-C10 62°", "relative_energy_kj_per_mol": 0.00}
{"conformer": "2", "shape": "C1-O2-C3-N4 180°; O2-C3-N4-S5 79°; C3-N4-S5-O6 178°; N4-S5-C8-C9 -61°; S5-C8-C9-C10 178°", "relative_energy_kj_per_mol": 2.33}
{"conformer": "3", "shape": "C1-O2-C3-N4 -178°; O2-C3-N4-S5 78°; C3-N4-S5-O6 48°; N4-S5-C8-C9 -61°; S5-C8-C9-C10 176°", "relative_energy_kj_per_mol": 2.36}
{"conformer": "4", "shape": "C1-O2-C3-N4 70°; O2-C3-N4-S5 -128°; C3-N4-S5-O6 -13°; N4-S5-C8-C9 62°; S5-C8-C9-C10 -180°", "relative_energy_kj_per_mol": 9.25}
{"conformer": "5", "shape": "C1-O2-C3-N4 178°; O2-C3-N4-S5 -79°; C3-N4-S5-O6 -40°; N4-S5-C8-C9 -164°; S5-C8-C9-C10 -68°", "relative_energy_kj_per_mol": 12.00}